# Calculated bonds broken and formed (isolated molecules, 298.15 K, bond dissociation enthalpies in kJ/mol, from a machine-learned potential, ±1.9 kJ/mol)

C=CCOC(Cl)C=C + [H][H] (hydrogen) → C=CC(Cl)OC + C=C (ethylene)
Broken: C-C in C=CCOC(Cl)C=C 414.7, H-H in [H][H] (hydrogen) 435.4
Formed: C-H in C=CC(Cl)OC 411.2, C-H in C=C (ethylene) 462.1
ΔH = 850.1 - 873.3 = -23.2 kJ/mol